Computed reaction enthalpies from bond strengths (gas phase, 298.15 K, bond dissociation enthalpies in kcal/mol, ±0.5 kcal/mol)

O=C(O)CC(=O)C=CCO + N -> NC(=O)O + CC(=O)C=CCO: ΔH -7.0 kcal/mol
  broken: C-C in O=C(O)CC(=O)C=CCO 86.0, N-H in N 107.2
  formed: C-N in NC(=O)O 104.0, C-H in CC(=O)C=CCO 96.2